Conformers (calculated, isolated molecules, atoms numbered as in the SMILES, hydrogens last, from a machine-learned potential, ±0.004 eV)

C#C[C@@]1(C(=O)OCCC)SCCC[C@@H]1C(=C)C(=O)O

conformer,shape,ΔE (eV)
1,C2-C3-C4-O5 114°; C3-C4-O6-C7 179°; C4-O6-C7-C8 -176°; O6-C7-C8-C9 63°; C13-C14-C15-C16 -103°; C2 on C3 axial; C4 on C3 equatorial; C15 on C14 axial,0.000
2,C2-C3-C4-O5 -165°; C3-C4-O6-C7 177°; C4-O6-C7-C8 179°; O6-C7-C8-C9 -62°; C13-C14-C15-C16 -47°; C2 on C3 equatorial; C4 on C3 axial; C15 on C14 equatorial,0.015
3,C2-C3-C4-O5 -163°; C3-C4-O6-C7 173°; C4-O6-C7-C8 -101°; O6-C7-C8-C9 66°; C13-C14-C15-C16 -108°; C2 on C3 equatorial; C4 on C3 axial; C15 on C14 equatorial,0.021
4,C2-C3-C4-O5 154°; C3-C4-O6-C7 -175°; C4-O6-C7-C8 -83°; O6-C7-C8-C9 -178°; C13-C14-C15-C16 130°; C2 on C3 equatorial; C4 on C3 axial; C15 on C14 equatorial,0.052
5,C2-C3-C4-O5 9°; C3-C4-O6-C7 -178°; C4-O6-C7-C8 -84°; O6-C7-C8-C9 -59°; C13-C14-C15-C16 -114°; C2 on C3 equatorial; C4 on C3 axial; C15 on C14 equatorial,0.135

C#C[C@@]1(C(=O)OCCC)SCCC[C@H]1C(=C)C(=O)O

conformer,shape,ΔE (eV)
1,C2-C3-C4-O5 -171°; C3-C4-O6-C7 -179°; C4-O6-C7-C8 83°; O6-C7-C8-C9 179°; C13-C14-C15-C16 104°; C2 on C3 axial; C4 on C3 equatorial; C15 on C14 equatorial,0.000
2,C2-C3-C4-O5 135°; C3-C4-O6-C7 -177°; C4-O6-C7-C8 180°; O6-C7-C8-C9 -178°; C13-C14-C15-C16 32°; C2 on C3 axial; C4 on C3 equatorial; C15 on C14 equatorial,0.011
3,C2-C3-C4-O5 -146°; C3-C4-O6-C7 -179°; C4-O6-C7-C8 81°; O6-C7-C8-C9 58°; C13-C14-C15-C16 76°; C2 on C3 axial; C4 on C3 equatorial; C15 on C14 equatorial,0.013
4,C2-C3-C4-O5 5°; C3-C4-O6-C7 -178°; C4-O6-C7-C8 82°; O6-C7-C8-C9 59°; C13-C14-C15-C16 104°; C2 on C3 axial; C4 on C3 equatorial; C15 on C14 equatorial,0.023
5,C2-C3-C4-O5 -165°; C3-C4-O6-C7 176°; C4-O6-C7-C8 -102°; O6-C7-C8-C9 65°; C13-C14-C15-C16 105°; C2 on C3 axial; C4 on C3 equatorial; C15 on C14 equatorial,0.046

C#C[C@@]1(C(=O)OCS)C[C@@H](OC)[C@@H]2CCC[C@](O)(C=O)[C@@H]21

conformer,shape,ΔE (eV)
1,C2-C3-C4-O5 -51°; C3-C4-O6-C7 -177°; C4-O6-C7-S8 -78°; O6-C7-S8-H25 80°; C9-C10-O11-C12 -169°; C10 on C13 equatorial; O18 on C17 axial; C19 on C17 equatorial; C3 on C21 axial; hydrogen bond O18-H···O20 1.97 Å,0.000
2,C2-C3-C4-O5 -48°; C3-C4-O6-C7 176°; C4-O6-C7-S8 -175°; O6-C7-S8-H25 76°; C9-C10-O11-C12 -168°; C10 on C13 equatorial; O18 on C17 axial; C19 on C17 equatorial; C3 on C21 axial; hydrogen bond O18-H···O20 1.96 Å,0.102
3,C2-C3-C4-O5 -53°; C3-C4-O6-C7 178°; C4-O6-C7-S8 -173°; O6-C7-S8-H25 -75°; C9-C10-O11-C12 -70°; C10 on C13 equatorial; O18 on C17 axial; C19 on C17 equatorial; C3 on C21 axial; hydrogen bond O18-H···O20 1.97 Å,0.114
4,C2-C3-C4-O5 126°; C3-C4-O6-C7 176°; C4-O6-C7-S8 76°; O6-C7-S8-H25 -80°; C9-C10-O11-C12 -69°; C10 on C13 equatorial; O18 on C17 axial; C19 on C17 equatorial; C3 on C21 axial,0.205
5,C2-C3-C4-O5 -51°; C3-C4-O6-C7 178°; C4-O6-C7-S8 178°; O6-C7-S8-H25 75°; C9-C10-O11-C12 61°; C10 on C13 equatorial; O18 on C17 axial; C19 on C17 equatorial; C3 on C21 axial; hydrogen bond O18-H···O20 1.97 Å,0.216

C#C[C@@]1(C(=O)Oc2n[nH]c(S[C@@](O)(F)SC)c2F)CCNC1

conformer,shape,ΔE (eV)
1,C2-C3-C4-O5 147°; C3-C4-O6-C7 -174°; C4-O6-C7-N8 105°; N9-C10-S11-C12 98°; C10-S11-C12-O13 51°,0.000
2,C2-C3-C4-O5 6°; C3-C4-O6-C7 180°; C4-O6-C7-N8 117°; N9-C10-S11-C12 100°; C10-S11-C12-O13 51°,0.026
3,C2-C3-C4-O5 158°; C3-C4-O6-C7 -178°; C4-O6-C7-N8 121°; N9-C10-S11-C12 101°; C10-S11-C12-O13 52°,0.032
4,C2-C3-C4-O5 122°; C3-C4-O6-C7 -179°; C4-O6-C7-N8 114°; N9-C10-S11-C12 78°; C10-S11-C12-O13 -68°,0.089
5,C2-C3-C4-O5 -5°; C3-C4-O6-C7 -179°; C4-O6-C7-N8 118°; N9-C10-S11-C12 100°; C10-S11-C12-O13 50°,0.124

C#C[C@@]1(C(=O)Oc2n[nH]c(S[C@](O)(F)SC)c2F)CCNC1

conformer,shape,ΔE (eV)
1,C2-C3-C4-O5 -137°; C3-C4-O6-C7 172°; C4-O6-C7-N8 119°; N9-C10-S11-C12 86°; C10-S11-C12-O13 44°,0.000
2,C2-C3-C4-O5 130°; C3-C4-O6-C7 -177°; C4-O6-C7-N8 114°; N9-C10-S11-C12 84°; C10-S11-C12-O13 44°,0.021
3,C2-C3-C4-O5 8°; C3-C4-O6-C7 180°; C4-O6-C7-N8 -106°; N9-C10-S11-C12 95°; C10-S11-C12-O13 165°,0.031
4,C2-C3-C4-O5 -129°; C3-C4-O6-C7 176°; C4-O6-C7-N8 120°; N9-C10-S11-C12 86°; C10-S11-C12-O13 44°,0.042
5,C2-C3-C4-O5 134°; C3-C4-O6-C7 -177°; C4-O6-C7-N8 117°; N9-C10-S11-C12 93°; C10-S11-C12-O13 42°,0.062

C#C[C@@]1(C(=O)Oc2nnsn2)CC[C@@H]2[C@@H](C(=O)O)COC[C@@H]21

conformer,shape,ΔE (eV)
1,C2-C3-C4-O5 138°; C3-C4-O6-C7 178°; C4-O6-C7-N8 -70°; C14-C15-C16-O17 74°; C15-C16-O18-H30 179°; C13 on C14 equatorial; C16 on C15 equatorial; C3 on C22 axial,0.000
2,C2-C3-C4-O5 131°; C3-C4-O6-C7 -172°; C4-O6-C7-N8 81°; C14-C15-C16-O17 1°; C15-C16-O18-H30 -180°; C13 on C14 axial; C16 on C15 axial; C3 on C22 equatorial,0.002
3,C2-C3-C4-O5 129°; C3-C4-O6-C7 -178°; C4-O6-C7-N8 -88°; C14-C15-C16-O17 2°; C15-C16-O18-H30 -179°; C13 on C14 axial; C16 on C15 axial; C3 on C22 equatorial,0.012
4,C2-C3-C4-O5 132°; C3-C4-O6-C7 -169°; C4-O6-C7-N8 78°; C14-C15-C16-O17 -89°; C15-C16-O18-H30 1°; C13 on C14 axial; C16 on C15 axial; C3 on C22 equatorial; hydrogen bond O18-H···O20 1.83 Å,0.064